Vibrations (calculated, isolated molecules, harmonic):

**O=C[C@](CCO)(Nc1ncn[nH]1)C(F)(F)F, C7H9F3N4O2**

Harmonic vibrations (cm^-1): 41, 57, 67, 78, 109, 129, 144, 166, 212, 244, 248, 263, 311, 330, 341, 382, 403, 463, 489, 552, 560, 581, 615, 650, 691, 714, 745, 813, 857, 864, 905, 910, 971, 975, 1037, 1049, 1064, 1107, 1116, 1124, 1186, 1206, 1223, 1237, 1257, 1283, 1302, 1318, 1328, 1352, 1385, 1399, 1410, 1460, 1483, 1497, 1535, 1556, 1624, 1786, 3035, 3036, 3068, 3087, 3122, 3273, 3524, 3681, 3858
Zero-point energy: 477.8 kJ/mol
Entropy at 298.15 K (vibrations below 60 cm^-1 counted as 60): 513.2 J/(mol K)
Rotational constants (GHz): 0.709, 0.466, 0.364

**O=NCC[SiH3], C2H7NOSi**

Harmonic vibrations (cm^-1): 72, 137, 168, 182, 263, 519, 609, 672, 721, 818, 837, 907, 950, 966, 970, 1090, 1120, 1204, 1300, 1340, 1455, 1462, 1605, 2248, 2249, 2262, 3038, 3050, 3077, 3100
Zero-point energy: 229.6 kJ/mol
Entropy at 298.15 K (vibrations below 60 cm^-1 counted as 60): 343.5 J/(mol K)
Rotational constants (GHz): 14.345, 1.649, 1.532

**O=C(N[C@]12CCCC[C@H]1CCC2)C1CCCCC1, C16H27NO**

Harmonic vibrations (cm^-1): 12, 34, 62, 78, 103, 136, 166, 170, 191, 223, 233, 238, 295, 314, 331, 362, 368, 408, 421, 440, 444, 471, 507, 512, 590, 609, 654, 709, 760, 769, 796, 802, 807, 823, 848, 863, 869, 895, 910, 911, 926, 937, 945, 946, 971, 1017, 1035, 1045, 1054, 1056, 1060, 1064, 1066, 1084, 1092, 1107, 1120, 1151, 1163, 1168, 1191, 1199, 1208, 1221, 1242, 1265, 1274, 1285, 1289, 1290, 1303, 1308, 1322, 1327, 1333, 1335, 1355, 1364, 1366, 1372, 1374, 1375, 1387, 1388, 1391, 1394, 1403, 1415, 1488, 1489, 1491, 1491, 1493, 1494, 1497, 1499, 1501, 1511, 1512, 1525, 1539, 1732, 2997, 3001, 3012, 3014, 3014, 3021, 3024, 3030, 3030, 3034, 3036, 3048, 3057, 3062, 3068, 3072, 3074, 3076, 3076, 3081, 3082, 3087, 3094, 3104, 3114, 3131, 3639
Zero-point energy: 1085.4 kJ/mol
Entropy at 298.15 K (vibrations below 60 cm^-1 counted as 60): 544.1 J/(mol K)
Rotational constants (GHz): 0.882, 0.218, 0.199

**CN[C@H]1C[C@H]2CNCCS[C@]21B(O)O, C8H17BN2O2S**

Harmonic vibrations (cm^-1): 48, 60, 84, 115, 130, 164, 190, 206, 236, 252, 267, 302, 319, 367, 376, 421, 429, 478, 515, 540, 566, 598, 628, 646, 670, 688, 766, 773, 827, 844, 881, 907, 919, 978, 985, 1020, 1029, 1036, 1052, 1068, 1091, 1098, 1121, 1139, 1155, 1180, 1196, 1208, 1241, 1258, 1261, 1281, 1307, 1318, 1335, 1354, 1374, 1380, 1400, 1421, 1427, 1457, 1461, 1468, 1477, 1495, 1498, 1504, 1506, 1520, 2956, 2958, 2976, 2988, 3033, 3053, 3065, 3065, 3067, 3081, 3124, 3126, 3130, 3511, 3562, 3789, 3848
Zero-point energy: 697.7 kJ/mol
Entropy at 298.15 K (vibrations below 60 cm^-1 counted as 60): 494.4 J/(mol K)
Rotational constants (GHz): 0.764, 0.561, 0.485